Conformers, computed (gas phase, atoms numbered as in the SMILES, hydrogens last, from a machine-learned potential, ±0.1 kcal/mol)

CSc1cc(OC(F)(F)F)c(OC(F)(F)F)s1:

| conformer | shape | energy above the lowest (kcal/mol) |
| --- | --- | --- |
| 1 | C1-S2-C3-C4 100°; C4-C5-O6-C7 -81°; C5-O6-C7-F8 -178°; C5-C11-O12-C13 99°; C11-O12-C13-F14 64° | 0.00 |
| 2 | C1-S2-C3-C4 -95°; C4-C5-O6-C7 80°; C5-O6-C7-F8 -63°; C5-C11-O12-C13 -98°; C11-O12-C13-F14 -64° | 0.02 |
| 3 | C1-S2-C3-C4 -96°; C4-C5-O6-C7 -82°; C5-O6-C7-F8 -178°; C5-C11-O12-C13 99°; C11-O12-C13-F14 65° | 0.04 |

CSc1cc(OC(F)(F)F)cc(N)c1CF:

| conformer | shape | energy above the lowest (kcal/mol) |
| --- | --- | --- |
| 1 | C1-S2-C3-C4 -110°; C4-C5-O6-C7 -86°; C5-O6-C7-F8 -59°; C11-C12-N13-H22 146°; C12-C14-C15-F16 67° | 0.00 |
| 2 | C1-S2-C3-C4 -111°; C4-C5-O6-C7 179°; C5-O6-C7-F8 180°; C11-C12-N13-H22 146°; C12-C14-C15-F16 68° | 0.14 |
| 3 | C1-S2-C3-C4 -74°; C4-C5-O6-C7 10°; C5-O6-C7-F8 -66°; C11-C12-N13-H22 146°; C12-C14-C15-F16 61° | 0.66 |
| 4 | C1-S2-C3-C4 -98°; C4-C5-O6-C7 7°; C5-O6-C7-F8 -64°; C11-C12-N13-H22 -15°; C12-C14-C15-F16 -60° | 0.82 |

CSc1cc(OC(F)(F)F)cc2cccc(O)c12:

| conformer | shape | energy above the lowest (kcal/mol) |
| --- | --- | --- |
| 1 | C1-S2-C3-C4 102°; C4-C5-O6-C7 -97°; C5-O6-C7-F8 176°; C15-C16-O17-H27 174° | 0.00 |
| 2 | C1-S2-C3-C4 -103°; C4-C5-O6-C7 179°; C5-O6-C7-F8 -61°; C15-C16-O17-H27 -174° | 0.09 |
| 3 | C1-S2-C3-C4 -101°; C4-C5-O6-C7 5°; C5-O6-C7-F8 -63°; C15-C16-O17-H27 -173° | 0.80 |
| 4 | C1-S2-C3-C4 -110°; C4-C5-O6-C7 178°; C5-O6-C7-F8 -60°; C15-C16-O17-H27 -3° | 6.24 |